## Enthalpies of isomers of C3H3Br, calculated (gas phase, 298.15 K, machine-learned potential, ±0.2 kcal/mol)

| isomer | enthalpy above the lowest of these (kcal/mol) |
| --- | --- |
| BrC1=CC1 | 5.7 |
| BrC1C=C1 | 0.0 |